Electron affinities of radicals, computed (isolated molecules, 298.15 K, ±0.02 eV):

| radical | anion | electron affinity (eV) |
| --- | --- | --- |
| [O]CC1C=CCC1 | [O-]CC1C=CCC1 | 1.922 |
| [S]C1=CCCC1 | [S-]C1=CCCC1 | 2.075 |
| [O]CC1=CCCC1F | [O-]CC1=CCCC1F | 2.077 |
| [S]C1CCC=C1C1CC1 | [S-]C1CCC=C1C1CC1 | 2.193 |
| [O]CC1=CCCC1CF | [O-]CC1=CCCC1CF | 2.233 |
| C#CCC1=CN=N[N]1 | C#CCc1cnn[n-]1 | 3.469 |
| [C]#CCc1cnn[nH]1 | [C-]#CCc1cnn[nH]1 | 3.723 |
| [C]#CCn1ccnn1 | [C-]#CCn1ccnn1 | 3.741 |